**Calculated electron affinities of radicals (isolated molecules, 298.15 K, ±0.5 kcal/mol)**

radical: anion, electron affinity (kcal/mol)
CS[CH]S(=O)(=O)NCCl: CS[CH-]S(=O)(=O)NCCl, 56.4
CS[CH]S(=O)(=O)NCF: CS[CH-]S(=O)(=O)NCF, 53.6
CSCS(=O)(=O)[N]CF: CSCS(=O)(=O)[N-]CF, 84.6
CS[CH]S(=O)(=O)NCN: CS[CH-]S(=O)(=O)NCN, 53.3
CSCS(=O)(=O)[N]CN: CSCS(=O)(=O)[N-]CN, 74.7